Bonds broken and formed (calculated, isolated molecules, 298.15 K, bond dissociation enthalpies in kcal/mol, machine-learned potential, ±0.5 kcal/mol)

c1cnc2nocc2c1 + chlorine (ClCl) -> Clc1cnc2nocc2c1 + hydrogen chloride (Cl): ΔH -27.8 kcal/mol
  broken: C-H in c1cnc2nocc2c1 114.2, Cl-Cl in chlorine (ClCl) 57.8
  formed: C-Cl in Clc1cnc2nocc2c1 96.8, H-Cl in hydrogen chloride (Cl) 103.0